Calculated conformers (isolated molecules, atoms numbered as in the SMILES, hydrogens last, machine-learned potential, ±0.4 kJ/mol)

Cc1ccc(CCOO)cc1

conformer	shape	energy above the lowest (kJ/mol)
1	C4-C5-C6-C7 -96°; C5-C6-C7-O8 60°; C6-C7-O8-O9 -90°; C7-O8-O9-H21 89°	0.00
2	C4-C5-C6-C7 -80°; C5-C6-C7-O8 61°; C6-C7-O8-O9 65°; C7-O8-O9-H21 118°	0.18
3	C4-C5-C6-C7 -83°; C5-C6-C7-O8 -179°; C6-C7-O8-O9 -72°; C7-O8-O9-H21 118°	0.77
4	C4-C5-C6-C7 90°; C5-C6-C7-O8 180°; C6-C7-O8-O9 -176°; C7-O8-O9-H21 -115°	1.26
5	C4-C5-C6-C7 -92°; C5-C6-C7-O8 -69°; C6-C7-O8-O9 180°; C7-O8-O9-H21 -114°	2.08

COCC(=O)NCC1CC1

conformer	shape	energy above the lowest (kJ/mol)
1	C1-O2-C3-C4 180°; O2-C3-C4-O5 -177°; C3-C4-N6-C7 -178°; C4-N6-C7-C8 96°; N6-C7-C8-C9 -147°	0.00
2	C1-O2-C3-C4 179°; O2-C3-C4-O5 -180°; C3-C4-N6-C7 179°; C4-N6-C7-C8 152°; N6-C7-C8-C9 80°	1.40
3	C1-O2-C3-C4 84°; O2-C3-C4-O5 -167°; C3-C4-N6-C7 174°; C4-N6-C7-C8 -93°; N6-C7-C8-C9 80°	2.36
4	C1-O2-C3-C4 80°; O2-C3-C4-O5 -161°; C3-C4-N6-C7 -174°; C4-N6-C7-C8 93°; N6-C7-C8-C9 150°	3.27
5	C1-O2-C3-C4 83°; O2-C3-C4-O5 -166°; C3-C4-N6-C7 177°; C4-N6-C7-C8 151°; N6-C7-C8-C9 81°	3.46

CC(C)c1cccc(Br)n1

conformer	shape	energy above the lowest (kJ/mol)
1	C1-C2-C4-C5 -119°	0.00
2	C1-C2-C4-C5 61°	4.44

CC(=O)Nc1cc(B(O)O)cc(O)c1F

conformer	shape	energy above the lowest (kJ/mol)
1	C1-C2-N4-C5 -180°; C2-N4-C5-C6 0°; C6-C7-B8-O9 -2°; C7-B8-O9-H21 179°; C7-B8-O10-H22 180°	0.00
2	C1-C2-N4-C5 -177°; C2-N4-C5-C6 -3°; C6-C7-B8-O9 -178°; C7-B8-O9-H21 -180°; C7-B8-O10-H22 -179°	0.16
3	C1-C2-N4-C5 3°; C2-N4-C5-C6 -46°; C6-C7-B8-O9 2°; C7-B8-O9-H21 -180°; C7-B8-O10-H22 180°	8.81
4	C1-C2-N4-C5 173°; C2-N4-C5-C6 -122°; C6-C7-B8-O9 179°; C7-B8-O9-H21 -180°; C7-B8-O10-H22 180°	9.90
5	C1-C2-N4-C5 4°; C2-N4-C5-C6 118°; C6-C7-B8-O9 -180°; C7-B8-O9-H21 -180°; C7-B8-O10-H22 -180°	10.73

C[S@](=O)/N=C\C=C/B(O)O

conformer	shape	energy above the lowest (kJ/mol)
1	C1-S2-N4-C5 -126°; N4-C5-C6-C7 176°; C6-C7-B8-O9 -12°; C7-B8-O9-H17 -180°; C7-B8-O10-H18 -1°	0.00
2	C1-S2-N4-C5 -115°; N4-C5-C6-C7 174°; C6-C7-B8-O9 -46°; C7-B8-O9-H17 -4°; C7-B8-O10-H18 178°	4.85
3	C1-S2-N4-C5 -127°; N4-C5-C6-C7 176°; C6-C7-B8-O9 -5°; C7-B8-O9-H17 180°; C7-B8-O10-H18 180°	9.04

C[S@](=O)/N=C\C=C\B(O)O

conformer	shape	energy above the lowest (kJ/mol)
1	C1-S2-N4-C5 131°; N4-C5-C6-C7 179°; C6-C7-B8-O9 -2°; C7-B8-O9-H17 -1°; C7-B8-O10-H18 180°	0.00
2	C1-S2-N4-C5 131°; N4-C5-C6-C7 178°; C6-C7-B8-O9 -1°; C7-B8-O9-H17 180°; C7-B8-O10-H18 0°	6.11
3	C1-S2-N4-C5 132°; N4-C5-C6-C7 179°; C6-C7-B8-O9 0°; C7-B8-O9-H17 0°; C7-B8-O10-H18 0°	11.60